# Geometry (calculated, gas phase, Å, at the energy minimum)

20
C5H10BNO3
H -1.7966 -2.6366 -0.2970
O -1.9213 1.2226 0.1426
H -1.1112 -3.4042 1.1305
H 0.8224 2.3743 0.9547
C -0.8772 -2.7902 0.2660
C -0.3925 -1.4483 0.7476
H 1.8411 0.2261 1.3872
C 0.6178 1.6326 0.1904
B -0.8148 1.7400 -0.4462
H 1.6422 0.9006 -1.6311
H -1.7025 0.6653 0.9045
C 1.8208 1.2009 -0.6082
H 2.7704 1.6811 -0.4317
O -0.9329 -0.8660 1.6796
H -0.1568 -3.3028 -0.3676
N 0.6389 -0.9045 0.0569
O -0.9528 2.4202 -1.6213
H -1.8731 2.4513 -1.8929
C 1.2794 0.3107 0.4671
H 1.0988 -1.4732 -0.6313

Structure: CC(=O)N[C@H]1C[C@H]1B(O)O